Distorted molecules, computed positions (Å) and forces (kJ/mol/Å, ±0.9). Atoms in the order of the SMILES, hydrogens last

COc1ccc(/C=N/OC(=O)CC2CC2)cc1

Energy above the relaxed shape: 746.5 kJ/mol

atom x y z Fx Fy Fz
C1 -1.807 5.898 3.005 -113.9 -333.3 -34.5
O2 -0.643 5.067 3.121 -205.9 -280.1 -326.0
C3 -0.864 3.873 2.232 730.7 308.9 250.4
C4 -1.736 3.509 1.344 -710.4 613.5 222.6
C5 -1.595 2.414 0.591 -1393.4 523.6 -372.6
C6 -0.550 1.867 0.581 1233.8 -1090.6 -197.2
C7 -0.437 0.548 -0.340 -234.0 327.6 182.1
N8 0.529 -0.214 -0.187 95.1 -99.9 -93.2
O9 0.399 -1.352 -1.256 -794.9 841.3 130.4
C10 1.338 -2.034 -1.191 930.3 -1086.9 49.9
O11 2.273 -2.218 -0.389 -167.1 142.1 -141.0
C12 1.067 -3.144 -2.340 64.0 157.6 -219.1
C13 1.703 -4.493 -2.244 297.5 289.5 289.4
C14 1.125 -5.694 -2.802 -0.2 69.9 -139.6
C15 1.022 -5.510 -1.400 -33.1 -135.3 457.3
C16 0.520 2.195 1.463 207.4 -928.6 -586.7
C17 0.485 3.235 2.083 -290.1 779.0 717.7
H18 -1.600 6.516 3.786 -3.7 292.0 128.6
H19 -2.666 5.271 3.354 27.8 49.6 -21.2
H20 -2.089 6.186 1.978 75.5 62.4 56.5
H21 -2.798 4.231 1.353 281.7 -241.4 -30.6
H22 -2.536 2.339 -0.111 211.5 -85.4 103.9
H23 -1.403 0.458 -0.871 91.8 -51.7 -43.7
H24 -0.014 -3.275 -2.437 2.0 26.4 -5.7
H25 1.446 -2.610 -3.327 -83.3 -93.3 163.0
H26 2.817 -4.330 -1.981 -167.9 -87.0 -86.9
H27 0.368 -5.509 -3.480 -174.0 -7.6 -89.0
H28 1.835 -6.316 -3.125 220.5 -256.0 -135.1
H29 0.007 -5.288 -1.028 73.2 5.4 1.0
H30 1.655 -6.176 -0.627 -146.2 153.6 -203.3
H31 1.389 1.496 1.539 -75.7 64.0 -46.0
H32 1.205 3.429 2.844 51.0 70.3 18.6

Bond to hydrogen, length, relaxed length, force on H away from its neighbour:
C1–H18 1.017 1.084 275.4
C1–H19 1.119 1.091 -55.7
C1–H20 1.103 1.090 -55.6
C4–H21 1.284 1.077 -368.9
C5–H22 1.176 1.082 -225.7
C7–H23 1.106 1.087 -55.0
C12–H24 1.093 1.090 -4.6
C12–H25 1.184 1.093 -204.5
C13–H26 1.156 1.080 -193.8
C14–H27 1.033 1.081 184.6
C14–H28 0.998 1.079 360.3
C15–H29 1.104 1.080 -65.9
C15–H30 1.201 1.079 -293.1
C16–H31 1.118 1.081 -102.0
C17–H32 1.065 1.080 60.6

CC(C)(C)CNC(=O)CP(=O)(O)O

Energy above the relaxed shape: 232.7 kJ/mol

atom x y z Fx Fy Fz
C1 0.151 -0.739 3.244 -195.2 171.8 125.7
C2 0.015 -0.067 1.870 504.1 323.0 223.7
C3 -0.027 1.560 2.098 -353.6 -360.8 299.7
C4 1.389 -0.337 1.197 -236.5 -58.3 -253.6
C5 -1.073 -0.600 1.126 -470.6 82.7 35.5
N6 -1.300 -0.119 -0.199 -147.4 559.4 -39.4
C7 -0.865 -0.597 -1.351 172.7 -454.1 169.4
O8 -0.373 -1.819 -1.289 -100.4 348.4 -144.2
C9 -0.924 0.229 -2.587 -121.7 -157.3 -109.5
P10 0.749 0.237 -3.294 174.1 402.0 403.5
O11 1.667 1.079 -2.417 -193.2 -116.1 -194.4
O12 1.197 -1.190 -3.404 33.3 -226.2 -104.6
O13 0.557 0.749 -4.736 62.3 147.9 -152.7
H14 0.131 -1.789 3.114 72.6 -114.9 2.7
H15 0.980 -0.330 3.918 -98.6 -74.0 -125.0
H16 -0.831 -0.565 3.785 96.4 4.1 -16.3
H17 -1.075 1.700 2.680 219.2 2.9 -103.1
H18 -0.159 2.016 1.186 41.3 141.5 -187.1
H19 0.763 1.862 2.774 18.5 25.2 -41.7
H20 1.516 -1.407 0.956 9.9 48.6 15.1
H21 2.200 0.066 1.669 184.9 58.1 206.4
H22 1.450 0.247 0.272 -28.5 -44.4 -43.3
H23 -2.107 -0.403 1.700 203.8 -48.6 -95.5
H24 -0.975 -1.605 0.997 24.9 -293.0 5.5
H25 -1.650 0.929 -0.216 96.7 -287.8 -15.3
H26 -1.617 -0.361 -3.293 90.5 96.3 78.4
H27 -1.345 1.222 -2.408 31.3 -14.3 -15.8
H28 0.759 -1.713 -2.718 -28.7 -71.7 76.2
H29 1.095 1.570 -4.846 -62.1 -90.1 -0.3

Bond to hydrogen, length, relaxed length, force on H away from its neighbour:
C1–H14 1.058 1.090 112.3
C1–H15 1.144 1.091 -171.5
C1–H16 1.135 1.092 -90.6
C3–H17 1.207 1.093 -239.7
C3–H18 1.028 1.091 223.4
C3–H19 1.083 1.090 -5.5
C4–H20 1.104 1.091 -49.3
C4–H21 1.021 1.090 265.2
C4–H22 1.096 1.091 11.3
C5–H23 1.199 1.092 -229.5
C5–H24 1.018 1.087 291.0
N6–H25 1.105 1.003 -303.3
C9–H26 1.152 1.090 -151.8
C9–H27 1.093 1.088 -27.6
O12–H28 0.967 0.983 105.8
O13–H29 0.988 0.962 -108.7

[N-]=[N+]=CC[SiH3]

Energy above the relaxed shape: 54.8 kJ/mol

atom x y z Fx Fy Fz
N1 -2.753 0.655 1.668 -94.5 44.1 66.5
N2 -1.887 0.013 1.337 393.2 -174.3 -245.0
C3 -0.782 -0.594 0.692 -467.0 -73.0 147.4
C4 0.467 0.116 0.533 208.4 16.3 -11.5
Si5 0.939 0.198 -1.325 -67.5 -165.8 104.3
H6 -1.005 -1.672 0.443 44.5 154.3 40.3
H7 1.314 -0.399 1.092 -76.5 63.7 -58.7
H8 0.436 1.147 0.897 -16.4 -15.9 7.8
H9 0.953 -1.211 -1.836 -4.1 34.2 6.7
H10 2.232 0.723 -1.434 150.1 63.6 -18.1
H11 0.034 0.974 -2.106 -70.1 52.7 -39.8

Bond to hydrogen, length, relaxed length, force on H away from its neighbour:
C3–H6 1.129 1.077 -165.1
C4–H7 1.138 1.093 -114.6
C4–H8 1.094 1.092 -11.9
Si5–H9 1.499 1.477 -34.5
Si5–H10 1.400 1.477 163.9
Si5–H11 1.425 1.474 95.0

CC(=O)[C@H]1C[C@@H]1CC#N

Energy above the relaxed shape: 91.7 kJ/mol

atom x y z Fx Fy Fz
C1 0.778 -2.601 -0.566 -3.7 -222.2 489.4
C2 0.969 -1.403 0.256 -53.3 125.1 -41.3
O3 1.977 -1.211 0.884 52.5 20.5 71.8
C4 -0.148 -0.397 0.196 253.7 134.1 98.4
C5 -0.476 0.414 1.412 315.7 43.5 -53.7
C6 0.290 1.110 0.255 22.8 -179.9 143.0
C7 -0.304 2.182 -0.598 -149.3 -142.0 -103.0
C8 -1.772 1.936 -0.806 592.5 130.1 58.5
N9 -2.823 1.649 -1.047 -489.7 -120.6 -90.1
H10 1.603 -3.257 -0.384 61.0 -38.0 21.5
H11 -0.098 -3.142 -0.180 -6.8 25.0 -56.2
H12 0.772 -2.451 -1.530 -67.0 107.5 -494.3
H13 -0.844 -0.563 -0.541 -186.8 -55.6 -109.8
H14 -1.451 0.700 1.480 -242.2 59.0 50.8
H15 0.113 0.275 2.350 -65.5 -13.1 -103.3
H16 1.352 1.257 0.440 -21.9 -21.0 3.2
H17 -0.224 3.095 -0.107 25.3 164.2 82.1
H18 0.207 2.276 -1.572 -37.3 -16.8 33.0

Bond to hydrogen, length, relaxed length, force on H away from its neighbour:
C1–H10 1.070 1.085 74.0
C1–H11 1.100 1.090 -26.6
C1–H12 0.976 1.091 505.4
C4–H13 1.027 1.081 214.3
C5–H14 1.018 1.081 251.9
C5–H15 1.116 1.079 -119.7
C6–H16 1.088 1.080 -23.7
C7–H17 1.040 1.090 184.9
C7–H18 1.104 1.090 -47.8

CC(=O)[C@H]1C[C@H]1C(F)(F)F

Energy above the relaxed shape: 501.7 kJ/mol

atom x y z Fx Fy Fz
C1 -2.017 -0.944 1.093 718.4 617.9 3.1
C2 -0.731 -1.205 0.166 -74.8 489.2 603.0
O3 -0.636 -1.909 -0.718 2.7 -388.0 -459.9
C4 0.569 -0.360 0.658 -220.5 -69.0 -200.2
C5 1.683 -0.590 -0.195 421.0 218.7 -490.5
C6 1.110 0.927 0.050 -667.6 -1038.5 -942.7
C7 0.089 1.576 -1.216 826.6 -28.8 661.4
F8 -0.291 0.624 -1.878 -253.2 -275.1 -394.9
F9 1.066 2.337 -1.926 -299.7 1.4 44.3
F10 -0.864 2.152 -0.533 -100.8 180.1 -125.2
H11 -2.802 -1.446 0.851 -453.9 -322.3 -91.8
H12 -1.526 -0.941 2.089 -113.1 -54.2 -24.3
H13 -2.174 0.241 0.915 2.5 -252.3 31.7
H14 0.852 -0.531 1.615 7.3 -23.9 304.5
H15 1.696 -0.955 -1.385 -93.9 93.0 329.4
H16 2.788 -0.619 0.054 -163.6 -36.7 64.4
H17 1.389 1.619 0.525 462.9 888.6 687.7

Bond to hydrogen, length, relaxed length, force on H away from its neighbour:
C1–H11 0.963 1.086 561.3
C1–H12 1.110 1.090 -72.0
C1–H13 1.209 1.090 -252.4
C4–H14 1.013 1.082 293.9
C5–H15 1.245 1.079 -343.2
C5–H16 1.133 1.079 -144.5
C6–H17 0.884 1.081 1210.5

CC(=O)O/C=C/N(C)Cc1ccc([N+](=O)[O-])cc1

Energy above the relaxed shape: 933.7 kJ/mol

atom x y z Fx Fy Fz
C1 -6.473 -0.493 -0.085 11.5 75.9 -609.4
C2 -5.184 0.273 -0.600 -91.3 -187.3 117.2
O3 -5.157 1.286 -1.268 46.4 -161.5 106.5
O4 -4.104 -0.514 -0.064 146.7 431.0 -233.6
C5 -2.833 0.283 -0.441 -129.1 -533.5 439.6
C6 -1.703 -0.026 0.177 -884.1 -707.9 243.5
N7 -0.533 0.129 -0.144 914.9 98.3 -44.6
C8 -0.319 1.181 -1.087 371.7 345.2 624.1
C9 0.413 -0.011 1.140 -39.1 365.5 -504.0
C10 1.758 -0.087 0.685 675.8 -32.7 32.2
C11 2.257 -1.157 -0.250 -357.1 399.6 240.2
C12 3.513 -1.105 -0.496 791.1 -330.5 -305.2
C13 4.643 -0.289 0.214 -363.8 -1208.3 -1132.7
N14 5.881 -0.729 -0.192 510.3 693.3 316.7
O15 6.265 -1.423 -1.008 -109.0 -649.3 -528.2
O16 6.784 0.039 0.243 -38.5 100.6 219.5
C17 4.276 0.400 1.104 -403.9 1054.2 926.4
C18 2.862 0.757 1.307 -369.2 -196.2 179.8
H19 -6.546 -1.501 -0.694 13.6 195.7 104.2
H20 -6.323 -0.744 0.875 0.3 -49.4 332.5
H21 -7.322 0.181 -0.399 63.9 -99.3 93.2
H22 -2.940 1.051 -0.981 -144.3 517.9 -406.5
H23 -1.825 -1.102 0.634 -19.1 198.9 35.4
H24 0.742 1.455 -1.169 -10.9 -52.4 -4.0
H25 -0.737 2.134 -0.666 -8.6 -43.3 -33.7
H26 -0.671 1.077 -1.972 -253.2 -147.2 -544.3
H27 0.436 0.968 1.513 -104.3 114.0 174.2
H28 0.130 -0.784 1.716 -139.3 -230.0 182.6
H29 1.557 -1.608 -0.881 -84.3 -116.7 -48.0
H30 3.994 -2.036 -1.330 -139.0 310.4 240.5
H31 5.042 1.070 1.473 -10.1 -6.5 109.7
H32 2.460 1.390 2.340 152.1 -148.3 -324.2

Bond to hydrogen, length, relaxed length, force on H away from its neighbour:
C1–H19 1.180 1.088 -221.8
C1–H20 1.004 1.086 330.5
C1–H21 1.129 1.084 -133.3
C5–H22 0.945 1.076 669.6
C6–H23 1.175 1.082 -166.3
C8–H24 1.099 1.088 -23.3
C8–H25 1.123 1.097 -46.2
C8–H26 0.958 1.087 611.8
C9–H27 1.048 1.098 166.2
C9–H28 1.005 1.092 320.9
C11–H29 1.045 1.081 135.8
C12–H30 1.339 1.079 -415.5
C17–H31 1.083 1.078 26.2
C18–H32 1.276 1.082 -383.8

C=CC[C@H](O)[C@H](O)N(C)C

Energy above the relaxed shape: 881.8 kJ/mol

atom x y z Fx Fy Fz
C1 -1.105 -1.840 -2.830 1756.7 112.0 -568.7
C2 -1.118 -0.738 -2.447 54.1 1612.6 546.0
C3 0.082 0.305 -2.045 -171.2 -236.3 -377.9
C4 0.001 1.011 -0.813 -219.5 -215.4 505.2
O5 0.992 1.899 -0.763 326.4 139.5 386.1
C6 0.281 -0.263 0.372 303.5 757.6 -196.3
O7 -0.830 -0.987 0.581 58.1 -203.1 -116.7
N8 0.721 0.604 1.538 -184.2 -376.9 68.7
C9 1.226 -0.467 2.474 1063.3 1157.6 -259.8
C10 -0.511 1.149 2.182 211.6 288.9 14.5
H11 -0.102 -2.538 -2.906 -110.1 229.1 -18.7
H12 -1.581 -2.474 -2.726 -1570.0 -1690.3 180.6
H13 -2.058 -0.193 -2.228 22.4 -58.2 -6.3
H14 1.071 -0.134 -2.219 -15.9 -24.4 46.6
H15 0.097 1.140 -2.683 -35.0 73.4 -203.0
H16 -0.890 1.610 -0.433 -11.4 -156.7 -124.0
H17 1.205 1.883 0.321 -24.6 9.5 -338.9
H18 1.269 -0.571 -0.209 -183.1 -86.2 181.7
H19 -0.663 -1.481 -0.249 -167.3 -77.2 50.5
H20 2.272 -0.769 2.036 -201.8 6.3 73.2
H21 0.778 -1.149 2.835 -677.7 -873.1 345.4
H22 1.568 0.162 3.413 -48.2 -113.8 -136.6
H23 -0.244 1.842 3.053 -5.1 -119.6 -100.1
H24 -1.171 0.424 2.486 -142.8 -171.1 78.7
H25 -1.004 1.800 1.482 -28.2 15.5 -30.1

Bond to hydrogen, length, relaxed length, force on H away from its neighbour:
C1–H11 1.224 1.082 -219.6
C1–H12 0.800 1.081 2298.4
C2–H13 1.108 1.086 -48.9
C3–H14 1.096 1.091 -12.0
C3–H15 1.051 1.092 181.1
C4–H16 1.139 1.097 -114.9
O5–H17 1.105 0.967 -337.4
C6–H18 1.187 1.095 -219.0
O7–H19 0.980 0.964 -32.4
C9–H20 1.174 1.090 -208.8
C9–H21 0.892 1.096 1147.4
C9–H22 1.181 1.089 -183.2
C10–H23 1.145 1.089 -149.8
C10–H24 1.026 1.093 236.0
C10–H25 1.076 1.087 41.9